Reaction thermochemistry, computed (gas phase, 298.15 K, from a machine-learned potential, ±0.8 kcal/mol)

reaction: type; reaction enthalpy (kcal/mol); Gibbs energy of reaction (kcal/mol)
- C#Cc1cc(C)cc(C(C)C)c1 + O[N+](=O)[O-] ⇌ C#Cc1cc(C)c([N+](=O)[O-])c(C(C)C)c1 + O: nitration of the aromatic ring with nitric acid; -27.1; -25.6
- C#Cc1cc(C)cc(C(C)C)c1 + C ⇌ C#Cc1cc(C)cc(CC)c1 + CC: exchange of groups with methane; 3.8; 2.6
- C#Cc1cc(C)cc(CC)c1 + C ⇌ C#C + CCc1cc(C)cc(C)c1: exchange of groups with methane; 8.4; 7.7
- C#Cc1cc(C)cc(CC)c1 + [H][H] ⇌ C=Cc1cc(C)cc(CC)c1: hydrogenation of the C#C bond to C=C; -40.6; -31.9
- C#Cc1cc(C=C)cc(CN)c1 + [H][H] ⇌ C#Cc1cc(CC)cc(CN)c1: hydrogenation of the C=C bond; -28.3; -19.7
- C#Cc1cc(C=C)cc(CN)c1 + Cl ⇌ C#Cc1cc(CN)cc(C(C)Cl)c1: addition of hydrogen chloride to the C=C bond; -14.2; -3.3
- C#Cc1cc(C=C)cc(OC)c1 + C=CC=C ⇌ C#Cc1cc(OC)cc(C2CC=CCC2)c1: Diels-Alder reaction with 1,3-butadiene; -37.8; -22.8
- C#Cc1cc(C=C)cc(OC)c1 + Cl ⇌ C#Cc1cc(OC)cc(C(C)Cl)c1: addition of hydrogen chloride to the C=C bond; -14.3; -3.3
- C#Cc1cc(C=O)cc(-c2ccccc2)c1 + O ⇌ C#Cc1cc(-c2ccccc2)cc(C(O)O)c1: hydration of the carbonyl group; -3.7; 7.7
- C#Cc1cc(C=O)cc(-c2ccccc2)c1 + ClCl ⇌ C#Cc1cc(C=O)cc(-c2ccccc2)c1Cl + Cl: chlorination of the aromatic ring; -26.1; -25.4
- C#Cc1cc(CC)cc(C(=O)OC)c1 + C ⇌ C#C + CCc1cc(C)cc(C(=O)OC)c1: exchange of groups with methane; 7.8; 7.2
- C#Cc1cc(CC)cc(C(=O)OC)c1 + O ⇌ C#Cc1cc(CC)cc(C(=O)O)c1 + CO: hydrolysis of the C(=O)-O bond; 5.0; 3.8
- C#Cc1cc(CO)cc(OC)c1 + ClCl ⇌ C#Cc1cc(OC)cc(CO)c1Cl + Cl: chlorination of the aromatic ring; -28.3; -27.3
- C#Cc1cc(CO)cc(OC)c1 + ClCl ⇌ C#Cc1cc(OC)cc(C(O)Cl)c1 + Cl: chlorination of a saturated carbon; -32.8; -31.9
- C#Cc1cc(F)cc(-c2ccccc2)c1 + ClCl ⇌ C#Cc1cc(F)c(Cl)c(-c2ccccc2)c1 + Cl: chlorination of the aromatic ring; -24.8; -24.3
- C#Cc1cc(F)cc(-c2ccccc2)c1 + O[N+](=O)[O-] ⇌ C#Cc1cc(F)cc(-c2ccccc2[N+](=O)[O-])c1 + O: nitration of the aromatic ring with nitric acid; -25.4; -23.8
- C#Cc1cc(NC(C)=O)cc(C(=O)O)c1 ⇌ C#Cc1cccc(NC(C)=O)c1 + O=C=O: loss of carbon dioxide; -4.4; -15.1
- C#Cc1cc(NC(C)=O)cc(C(=O)O)c1 + [H][H] ⇌ C=Cc1cc(NC(C)=O)cc(C(=O)O)c1: hydrogenation of the C#C bond to C=C; -41.9; -33.1
- C#Cc1cc(O)cc(C=O)c1 + C ⇌ C#C + Cc1cc(O)cc(C=O)c1: exchange of groups with methane; 7.1; 6.5
- C#Cc1cc(O)cc(C=O)c1 + O[N+](=O)[O-] ⇌ C#Cc1cc(O)c([N+](=O)[O-])c(C=O)c1 + O: nitration of the aromatic ring with nitric acid; -25.6; -23.6
- C#Cc1cc(O)cc([N+](=O)[O-])c1 + O[N+](=O)[O-] ⇌ C#Cc1cc([N+](=O)[O-])cc(O)c1[N+](=O)[O-] + O: nitration of the aromatic ring with nitric acid; -25.0; -23.1
- C#Cc1cc(O)cc([N+](=O)[O-])c1 + O[N+](=O)[O-] ⇌ C#Cc1cc(O)cc([N+](=O)[O-])c1[N+](=O)[O-] + O: nitration of the aromatic ring with nitric acid; -16.7; -15.3
- C#Cc1cc(OC(C)=O)cc(N(C)C)c1 + C ⇌ C#C + CC(=O)Oc1cc(C)cc(N(C)C)c1: exchange of groups with methane; 8.0; 7.3
- C#Cc1cc(OC(C)=O)cc(N(C)C)c1 + O ⇌ C#Cc1cc(O)cc(N(C)C)c1 + CC(=O)O: hydrolysis of the C(=O)-O bond; -2.4; -3.7